# Computed electron affinities of radicals (isolated molecules, 298.15 K, ±1.9 kJ/mol)

radical: anion, electron affinity (kJ/mol)
- [NH]Cc1ccc(Cl)o1: [NH-]Cc1ccc(Cl)o1, 108.0
- [NH]Cc1ccc(S)o1: [NH-]Cc1ccc(S)o1, 113.9
- NCc1ccc([S])o1: NCc1ccc([S-])o1, 212.5
- [NH]c1ccc(Br)o1: [NH-]c1ccc(Br)o1, 147.1
- [O]OC(=O)c1ccco1: O=C(O[O-])c1ccco1, 230.5